## Bonds broken and formed (calculated, isolated molecules, 298.15 K, bond dissociation enthalpies in kJ/mol, from a machine-learned potential, ±2 kJ/mol)

O=C(O)C=CCC(=O)O + O -> OO + O=CC=CCC(=O)O
Broken: O-C in O=C(O)C=CCC(=O)O 454.6, O-H in O 496.4
Formed: O-O in OO 209.5, C-H in O=CC=CCC(=O)O 379.5
ΔH = 951.0 - 589.0 = 362.0 kJ/mol